Conformers (computed, isolated molecules, atoms numbered as in the SMILES, hydrogens last, from a machine-learned potential, ±0.4 kJ/mol):

CS[C@H]1O[C@H]1CC(C)=O:

{"conformer": "1", "shape": "C1-S2-C3-O4 75°; O4-C5-C6-C7 162°; C5-C6-C7-C8 -172°", "delta_e_kj_per_mol": 0.00}
{"conformer": "2", "shape": "C1-S2-C3-O4 -176°; O4-C5-C6-C7 146°; C5-C6-C7-C8 -174°", "delta_e_kj_per_mol": 0.19}
{"conformer": "3", "shape": "C1-S2-C3-O4 82°; O4-C5-C6-C7 -76°; C5-C6-C7-C8 90°", "delta_e_kj_per_mol": 0.83}
{"conformer": "4", "shape": "C1-S2-C3-O4 79°; O4-C5-C6-C7 -87°; C5-C6-C7-C8 168°", "delta_e_kj_per_mol": 1.17}

CS[C@H]1O[C@H]1CCl:

{"conformer": "1", "shape": "C1-S2-C3-O4 73°; O4-C5-C6-Cl7 162°", "delta_e_kj_per_mol": 0.00}
{"conformer": "2", "shape": "C1-S2-C3-O4 78°; O4-C5-C6-Cl7 -84°", "delta_e_kj_per_mol": 2.37}
{"conformer": "3", "shape": "C1-S2-C3-O4 -166°; O4-C5-C6-Cl7 160°", "delta_e_kj_per_mol": 2.65}
{"conformer": "4", "shape": "C1-S2-C3-O4 -171°; O4-C5-C6-Cl7 -80°", "delta_e_kj_per_mol": 10.14}

CS[C@H]1O[C@H]1CF:

{"conformer": "1", "shape": "C1-S2-C3-O4 77°; O4-C5-C6-F7 -89°", "delta_e_kj_per_mol": 0.00}
{"conformer": "2", "shape": "C1-S2-C3-O4 74°; O4-C5-C6-F7 169°", "delta_e_kj_per_mol": 0.93}
{"conformer": "3", "shape": "C1-S2-C3-O4 -154°; O4-C5-C6-F7 161°", "delta_e_kj_per_mol": 4.69}
{"conformer": "4", "shape": "C1-S2-C3-O4 -177°; O4-C5-C6-F7 -89°", "delta_e_kj_per_mol": 8.05}
{"conformer": "5", "shape": "C1-S2-C3-O4 99°; O4-C5-C6-F7 52°", "delta_e_kj_per_mol": 12.92}

CS[C@H]1O[C@@H]1CF:

{"conformer": "1", "shape": "C1-S2-C3-O4 81°; O4-C5-C6-F7 -53°", "delta_e_kj_per_mol": 0.00}
{"conformer": "2", "shape": "C1-S2-C3-O4 -162°; O4-C5-C6-F7 -162°", "delta_e_kj_per_mol": 8.34}
{"conformer": "3", "shape": "C1-S2-C3-O4 -167°; O4-C5-C6-F7 83°", "delta_e_kj_per_mol": 10.06}

CS[C@H]1O[C@@H]1S:

{"conformer": "1", "shape": "C1-S2-C3-O4 80°; O4-C5-S6-H12 89°", "delta_e_kj_per_mol": 0.00}
{"conformer": "2", "shape": "C1-S2-C3-O4 78°; O4-C5-S6-H12 -178°", "delta_e_kj_per_mol": 6.10}
{"conformer": "3", "shape": "C1-S2-C3-O4 -171°; O4-C5-S6-H12 85°", "delta_e_kj_per_mol": 7.60}
{"conformer": "4", "shape": "C1-S2-C3-O4 -171°; O4-C5-S6-H12 -176°", "delta_e_kj_per_mol": 13.36}

CS[C@H]1O[C@H]1S(C)(=O)=O:

{"conformer": "1", "shape": "C1-S2-C3-O4 83°; O4-C5-S6-C7 5°", "delta_e_kj_per_mol": 0.00}
{"conformer": "2", "shape": "C1-S2-C3-O4 -156°; O4-C5-S6-C7 8°", "delta_e_kj_per_mol": 2.47}
{"conformer": "3", "shape": "C1-S2-C3-O4 13°; O4-C5-S6-C7 136°", "delta_e_kj_per_mol": 10.53}
{"conformer": "4", "shape": "C1-S2-C3-O4 -160°; O4-C5-S6-C7 -100°", "delta_e_kj_per_mol": 13.99}